**Conformers (computed, isolated molecules, atoms numbered as in the SMILES, hydrogens last, machine-learned potential, ±0.1 kcal/mol)**

**CCC/C(O)=C\Cc1ccccc1**

| conformer | shape | energy above the lowest (kcal/mol) |
| --- | --- | --- |
| 1 | C1-C2-C3-C4 -66°; C2-C3-C4-O5 -70°; C3-C4-O5-H21 178°; C4-C6-C7-C8 114°; C6-C7-C8-C9 132° | 0.00 |
| 2 | C1-C2-C3-C4 61°; C2-C3-C4-O5 57°; C3-C4-O5-H21 180°; C4-C6-C7-C8 76°; C6-C7-C8-C9 47° | 0.19 |
| 3 | C1-C2-C3-C4 -176°; C2-C3-C4-O5 73°; C3-C4-O5-H21 -178°; C4-C6-C7-C8 -111°; C6-C7-C8-C9 -134° | 0.20 |
| 4 | C1-C2-C3-C4 -179°; C2-C3-C4-O5 71°; C3-C4-O5-H21 -177°; C4-C6-C7-C8 99°; C6-C7-C8-C9 80° | 0.54 |
| 5 | C1-C2-C3-C4 66°; C2-C3-C4-O5 67°; C3-C4-O5-H21 -179°; C4-C6-C7-C8 -80°; C6-C7-C8-C9 143° | 1.02 |

**C[C@@H](CCCO)[C@@H]1C[C@@](C)(B(O)O)[C@@H]1N**

| conformer | shape | energy above the lowest (kcal/mol) |
| --- | --- | --- |
| 1 | C1-C2-C3-C4 -65°; C2-C3-C4-C5 -176°; C3-C4-C5-O6 61°; C4-C5-O6-H26 63°; C1-C2-C7-C8 174° | 0.00 |
| 2 | C1-C2-C3-C4 -61°; C2-C3-C4-C5 -172°; C3-C4-C5-O6 -65°; C4-C5-O6-H26 65°; C1-C2-C7-C8 176° | 2.53 |
| 3 | C1-C2-C3-C4 64°; C2-C3-C4-C5 -178°; C3-C4-C5-O6 61°; C4-C5-O6-H26 62°; C1-C2-C7-C8 176° | 2.98 |